# Tautomeric equilibria (computed, gas phase, 298.15 K, machine-learned potential, ±0.5 kcal/mol)

| tautomer A | tautomer B | ΔH (A to B) (kcal/mol) | ΔG (A to B) (kcal/mol) |
| --- | --- | --- | --- |
| CCOC(=O)C(O)S(C)(=O)=O | CCOC(O)=C(O)S(C)(=O)=O | 21.6 | 21.6 |
| CCOC(=O)C(O)S(C)(=O)=O | CCOC(O)C(=O)S(C)(=O)=O | 20.9 | 20.3 |